**Conformers (computed, isolated molecules, atoms numbered as in the SMILES, hydrogens last, machine-learned potential, ±0.1 kcal/mol)**

Cc1ccc(/C=N\C(=O)CCO)cc1

| conformer | shape | relative energy (kcal/mol) |
| --- | --- | --- |
| 1 | C4-C5-C6-N7 -170°; C6-N7-C8-O9 -98°; N7-C8-C10-C11 177°; C8-C10-C11-O12 59°; C10-C11-O12-H25 -70°; hydrogen bond O12-H···O9 2.14 Å | 0.00 |
| 2 | C4-C5-C6-N7 176°; C6-N7-C8-O9 94°; N7-C8-C10-C11 -177°; C8-C10-C11-O12 -59°; C10-C11-O12-H25 70°; hydrogen bond O12-H···O9 2.13 Å | 0.01 |
| 3 | C4-C5-C6-N7 -6°; C6-N7-C8-O9 96°; N7-C8-C10-C11 -178°; C8-C10-C11-O12 -59°; C10-C11-O12-H25 71°; hydrogen bond O12-H···O9 2.15 Å | 0.01 |
| 4 | C4-C5-C6-N7 20°; C6-N7-C8-O9 -99°; N7-C8-C10-C11 -174°; C8-C10-C11-O12 -64°; C10-C11-O12-H25 62°; hydrogen bond O12-H···O9 2.10 Å | 0.34 |
| 5 | C4-C5-C6-N7 -162°; C6-N7-C8-O9 -98°; N7-C8-C10-C11 -179°; C8-C10-C11-O12 -63°; C10-C11-O12-H25 63°; hydrogen bond O12-H···O9 2.12 Å | 0.38 |

N#Cc1ccc([C@H]2CC[C@H](C#N)C2=O)cc1

| conformer | shape | relative energy (kcal/mol) |
| --- | --- | --- |
| 1 | C5-C6-C7-C8 0° | 0.00 |
| 2 | C5-C6-C7-C8 173° | 0.72 |
| 3 | C5-C6-C7-C8 70° | 1.51 |

N#Cc1ccc([C@H]2CC[C@@H](C#N)C2=O)cc1

| conformer | shape | relative energy (kcal/mol) |
| --- | --- | --- |
| 1 | C5-C6-C7-C8 -64° | 0.00 |
| 2 | C5-C6-C7-C8 176° | 0.85 |
| 3 | C5-C6-C7-C8 177° | 1.22 |

CN(C)c1cccc(/C=C/C[N+](=O)[O-])c1

| conformer | shape | relative energy (kcal/mol) |
| --- | --- | --- |
| 1 | C1-N2-C4-C5 -166°; C7-C8-C9-C10 -165°; C9-C10-C11-N12 117°; C10-C11-N12-O13 60° | 0.00 |
| 2 | C1-N2-C4-C5 164°; C7-C8-C9-C10 -172°; C9-C10-C11-N12 -118°; C10-C11-N12-O13 -61° | 0.05 |
| 3 | C1-N2-C4-C5 -163°; C7-C8-C9-C10 -10°; C9-C10-C11-N12 -118°; C10-C11-N12-O13 -61° | 0.12 |
| 4 | C1-N2-C4-C5 -18°; C7-C8-C9-C10 10°; C9-C10-C11-N12 -116°; C10-C11-N12-O13 -67° | 0.12 |
| 5 | C1-N2-C4-C5 -163°; C7-C8-C9-C10 -10°; C9-C10-C11-N12 117°; C10-C11-N12-O13 -116° | 0.14 |

CC(C)c1ccc([C@H](c2nncc(O)n2)S(N)(=O)=O)nc1F

| conformer | shape | relative energy (kcal/mol) |
| --- | --- | --- |
| 1 | C1-C2-C4-C5 -117°; C6-C7-C8-C9 -143°; C7-C8-C9-N10 -96°; C12-C13-O14-H34 -180°; C7-C8-S16-N17 64°; hydrogen bond N17-H···N10 2.16 Å | 0.00 |
| 2 | C1-C2-C4-C5 -117°; C6-C7-C8-C9 -138°; C7-C8-C9-N10 -93°; C12-C13-O14-H34 -180°; C7-C8-S16-N17 64°; hydrogen bond N17-H···N10 2.16 Å | 0.01 |
| 3 | C1-C2-C4-C5 -115°; C6-C7-C8-C9 -125°; C7-C8-C9-N10 -94°; C12-C13-O14-H34 -179°; C7-C8-S16-N17 66°; hydrogen bond N17-H···N10 2.17 Å | 0.08 |
| 4 | C1-C2-C4-C5 -66°; C6-C7-C8-C9 -166°; C7-C8-C9-N10 -93°; C12-C13-O14-H34 180°; C7-C8-S16-N17 56°; hydrogen bond N17-H···N10 2.29 Å | 1.97 |

OCC[C@]12CCCC[C@H]1O2

| conformer | shape | relative energy (kcal/mol) |
| --- | --- | --- |
| 1 | H11-O1-C2-C3 -58°; O1-C2-C3-C4 68°; C2-C3-C4-C5 -161°; hydrogen bond O1-H···O10 2.01 Å | 0.00 |
| 2 | H11-O1-C2-C3 175°; O1-C2-C3-C4 58°; C2-C3-C4-C5 62° | 2.23 |
| 3 | H11-O1-C2-C3 -65°; O1-C2-C3-C4 -74°; C2-C3-C4-C5 175° | 2.43 |
| 4 | H11-O1-C2-C3 -176°; O1-C2-C3-C4 72°; C2-C3-C4-C5 -68° | 2.58 |
| 5 | H11-O1-C2-C3 65°; O1-C2-C3-C4 179°; C2-C3-C4-C5 -63° | 2.59 |